## Tautomers (computed, gas phase, 298.15 K, ±1.5 kJ/mol)

{"tautomer_a": "C#CCC=C(S)OC", "tautomer_b": "C#CCCC(=S)OC", "delta_h_a_to_b_kj_per_mol": -61.3, "delta_g_a_to_b_kj_per_mol": -58.4, "b_at_equilibrium": ">99"}
{"tautomer_a": "COC(C)C=[N+]([O-])O", "tautomer_b": "COC(C)C[N+](=O)[O-]", "delta_h_a_to_b_kj_per_mol": -51.1, "delta_g_a_to_b_kj_per_mol": -51.3, "b_at_equilibrium": ">99"}
{"tautomer_a": "CCCCCC=CO", "tautomer_b": "CCCCCCC=O", "delta_h_a_to_b_kj_per_mol": -32.8, "delta_g_a_to_b_kj_per_mol": -31.2, "b_at_equilibrium": ">99"}